# Tautomeric equilibria (computed, gas phase, 298.15 K, machine-learned potential, ±0.02 eV)

tautomer A: tautomer B, ΔH (A to B) (eV), ΔG (A to B) (eV)
- OC(O)=CC[SiH2][SiH3]: O=C(O)CC[SiH2][SiH3], -1.109, -1.043
- C=C(O)OC=CCC: CCC=COC(C)=O, -1.116, -1.142
- NCc1cc(F)[nH]n1: NCc1cc(F)n[nH]1, -0.204, -0.186
- COC(=O)N1CCC(=C(O)O)CC1=O: COC(=O)N1CCC(C(=O)O)CC1=O, -1.046, -1.032
- COC(=O)N1CCC(=C(O)O)C=C1O: COC(=O)N1CCC(C(=O)O)CC1=O, -1.311, -1.327
- COC(=O)N1CCC(C(=O)O)C=C1O: COC(=O)N1CCC(C(=O)O)CC1=O, -0.412, -0.448
- OC=c1ccc2c(c1)N=CC=2Br: O=Cc1ccc2c(Br)c[nH]c2c1, -1.226, -1.228
- O=CC1C=CC2=C(Br)C=NC2=C1: O=Cc1ccc2c(Br)c[nH]c2c1, -1.545, -1.520
- O=C(C=CO)c1ccnnc1: O=CCC(=O)c1ccnnc1, 0.217, 0.170
- O=CC=C(O)c1ccnnc1: O=CCC(=O)c1ccnnc1, 0.233, 0.179